**Calculated conformers of C1CC[C@@H]2CCCCC[C@@H]2CC1 (gas phase, atoms numbered as in the SMILES, hydrogens last, ±0.004 eV)**

{"conformer": "1", "shape": "differs in other angles", "energy_above_the_lowest_ev": 0.000}
{"conformer": "2", "shape": "differs in other angles", "energy_above_the_lowest_ev": 0.062}
{"conformer": "3", "shape": "differs in other angles", "energy_above_the_lowest_ev": 0.135}
{"conformer": "4", "shape": "differs in other angles", "energy_above_the_lowest_ev": 0.217}
{"conformer": "5", "shape": "differs in other angles", "energy_above_the_lowest_ev": 0.250}